**Calculated reaction thermochemistry (gas phase, 298.15 K, ±0.4 to 0.9 kcal/mol)**

reaction,type,heat of reaction (kcal/mol),ΔG (kcal/mol)
O=CCC(=O)F + ClCl → O=CC(Cl)C(=O)F + Cl,chlorination of a saturated carbon,-21.5,-20.7
O=CCC(=O)F + CN → CN=CCC(=O)F + O,imine formation with methylamine,-7.1,-5.5
O=CCC(=O)Oc1ccccc1 + O → O=C(CC(O)O)Oc1ccccc1,hydration of the carbonyl group,-11.2,0.8
O=CCC(=O)Oc1ccccc1 + C → CCC=O + O=COc1ccccc1,exchange of groups with methane,6.7,4.6
O=CCC(=O)[N+](=O)[O-] + CN → CN=CCC(=O)[N+](=O)[O-] + O,imine formation with methylamine,-7.9,-6.4
O=CCC(=O)[N+](=O)[O-] + O → O=C(CC(O)O)[N+](=O)[O-],hydration of the carbonyl group,-10.0,2.2
O=CCC(F)(F)F + C#N → N#CC(O)CC(F)(F)F,addition of hydrogen cyanide to the carbonyl group,-12.8,-1.2
O=CCC(F)(F)F + ClCl → O=CC(Cl)C(F)(F)F + Cl,chlorination of a saturated carbon,-22.4,-21.7
O=CCC(F)F + C → C=O + CCC(F)F,exchange of groups with methane,7.7,6.7
O=CCC(F)F + O → OC(O)CC(F)F,hydration of the carbonyl group,-9.5,2.5
O=CCC1CC1 + C → C=O + CCC1CC1,exchange of groups with methane,10.2,9.3
O=CCC1CC1 + O → OC(O)CC1CC1,hydration of the carbonyl group,-8.1,3.7
O=CCC1CO1 + C#N → N#CC(O)CC1CO1,addition of hydrogen cyanide to the carbonyl group,-15.4,-3.7
O=CCC1CO1 + ClCl → O=CCC1OC1Cl + Cl,chlorination of a saturated carbon,-30.8,-30.0
O=CCS + CN → CN=CCS + O,imine formation with methylamine,-5.7,-4.4
O=CCS + CO → COC(O)CS,addition of methanol to the carbonyl group,-14.8,-1.6
O=CC[N+](=O)[O-] + 3 [H][H] → NCC=O + 2 O,reduction of the nitro group with hydrogen,-108.7,-104.9
O=CC[N+](=O)[O-] + CO → COC(O)C[N+](=O)[O-],addition of methanol to the carbonyl group,-16.6,-2.9
O=CCc1ccc(C(F)(F)F)cc1 + O[N+](=O)[O-] → O=CCc1ccc(C(F)(F)F)cc1[N+](=O)[O-] + O,nitration of the aromatic ring with nitric acid,-27.2,-24.9
O=CCc1ccc(C(F)(F)F)cc1 + CO → COC(O)Cc1ccc(C(F)(F)F)cc1,addition of methanol to the carbonyl group,-13.9,-0.5
O=CCc1ccc(Cl)cc1 + ClCl → O=CCc1ccc(Cl)c(Cl)c1 + Cl,chlorination of the aromatic ring,-27.1,-26.4
O=CCc1ccc(Cl)cc1 + O[N+](=O)[O-] → O=CCc1ccc(Cl)c([N+](=O)[O-])c1 + O,nitration of the aromatic ring with nitric acid,-22.7,-21.3
O=CCc1ccc([N+](=O)[O-])cc1 + CO → COC(O)Cc1ccc([N+](=O)[O-])cc1,addition of methanol to the carbonyl group,-14.2,-0.9
O=CCc1ccc([N+](=O)[O-])cc1 + O[N+](=O)[O-] → O=CCc1ccc([N+](=O)[O-])c([N+](=O)[O-])c1 + O,nitration of the aromatic ring with nitric acid,-19.0,-17.2